**Electron affinities of radicals (computed, gas phase, 298.15 K, from a machine-learned potential, ±0.02 eV)**

radical	anion	electron affinity (eV)
CC#CC1C=C[N]C=C1	CC#CC1C=C[N-]C=C1	1.521